**Electron affinities of radicals, calculated (isolated molecules, 298.15 K, machine-learned potential, ±2 kJ/mol)**

| radical | anion | electron affinity (kJ/mol) |
| --- | --- | --- |
| CC([S])=C=O | CC([S-])=C=O | 177.4 |
| CC(=O)[C]1COC(S)C1 | CC(=O)[C-]1COC(S)C1 | 189.2 |
| C=C[CH]C(=O)SC | C=C[CH-]C(=O)SC | 194.9 |
| [CH2]C(=O)C1COC(S)C1 | [CH2-]C(=O)C1COC(S)C1 | 218.2 |
| CC(=O)C1COC([S])C1 | CC(=O)C1COC([S-])C1 | 243.8 |